Bonds broken and formed (calculated, gas phase, 298.15 K, bond dissociation enthalpies in kcal/mol, ±0.5 kcal/mol)

C=Cn1c(Cl)cnc1N + O (water) -> C=CO (vinyl alcohol) + Nc1ncc(Cl)[nH]1; broken C-N in C=Cn1c(Cl)cnc1N 73.9, O-H in O (water) 118.6; formed C-O in C=CO (vinyl alcohol) 109.7, N-H in Nc1ncc(Cl)[nH]1 76.0; ΔH 192.5 - 185.7 = 6.8 kcal/mol

C=Cn1ccnn1 + C (methane) -> C=C(C)n1ccnn1 + [H][H] (hydrogen); broken C-H in C=Cn1ccnn1 112.0, C-H in C (methane) 104.7; formed C-C in C=C(C)n1ccnn1 104.0, H-H in [H][H] (hydrogen) 104.1; ΔH 216.7 - 208.1 = 8.6 kcal/mol